# Conformers of C[S@@](=O)[C@@H]1C(=O)N[C@H]1c1ccncc1 (calculated, isolated molecules, atoms numbered as in the SMILES, hydrogens last, from a machine-learned potential, ±0.1 kcal/mol)

| conformer | shape | relative energy (kcal/mol) |
| --- | --- | --- |
| 1 | C1-S2-C4-C5 -66°; N7-C8-C9-C10 -160° | 0.00 |
| 2 | C1-S2-C4-C5 32°; N7-C8-C9-C10 -180° | 0.99 |
| 3 | C1-S2-C4-C5 169°; N7-C8-C9-C10 39° | 5.10 |